## Reaction enthalpies from bond strengths (calculated, isolated molecules, 298.15 K, bond dissociation enthalpies in kJ/mol, from a machine-learned potential, ±2 kJ/mol)

C#CCOC=CCF + ammonia (N) -> aminomethylacetylene (C#CCN) + OC=CCF: ΔH -4.7 kJ/mol
  broken: C-O in C#CCOC=CCF 210.2, N-H in ammonia (N) 448.6
  formed: C-N in aminomethylacetylene (C#CCN) 308.8, O-H in OC=CCF 354.7